# Heats of reaction (computed, isolated molecules, 298.15 K, from a machine-learned potential, ±2 kJ/mol)

reaction: type; heat of reaction (kJ/mol); ΔG (kJ/mol)
- BrN1CCOCC1 + ClCl → ClC1CN(Br)CCO1 + Cl: chlorination of a saturated carbon; -132.9; -131.5
- BrN1CCOCC1 + ClCl → ClC1COCCN1Br + Cl: chlorination of a saturated carbon; -129.5; -127.6
- COCCC(=O)F + C → CCCOC + O=CF: exchange of groups with methane; 43.3; 36.6
- COCCC(=O)F + C → CC(=O)F + CCOC: exchange of groups with methane; 7.2; -0.7
- C#CC1COC(OC)C1 + ClCl → C#CC1(Cl)COC(OC)C1 + Cl: chlorination of a saturated carbon; -113.9; -109.2
- C#CC1COC(OC)C1 + ClCl → C#CC1CC(OC)OC1Cl + Cl: chlorination of a saturated carbon; -135.2; -131.0
- CC(CO)OO + CSC → CC(O)CO + CS(C)=O: oxidation of dimethyl sulfide by the hydroperoxide; -191.2; -188.6
- CC(CO)OO + [H][H] → CC(O)CO + O: reduction of the hydroperoxide with hydrogen; -318.8; -327.0
- C=CCN=CCC + C → C=CCN=CC + CC: exchange of groups with methane; 10.9; 6.4
- C=CCN=CCC + O → CCC=NCCCO: addition of water to the C=C bond; -51.1; -2.2
- CC(Cl)CC1CC1 + O → CC(O)CC1CC1 + Cl: exchange of chlorine for hydroxyl; 21.3; 24.5
- CC(Cl)CC1CC1 → CC=CC1CC1 + Cl: loss of hydrogen chloride; 67.5; 21.8
- CC(NN)c1cscn1 + O[N+](=O)[O-] → CC(NN)c1ncsc1[N+](=O)[O-] + O: nitration of the aromatic ring with nitric acid; -88.9; -82.3
- CC(NN)c1cscn1 + ClCl → NNC(CCl)c1cscn1 + Cl: chlorination of a saturated carbon; -119.0; -115.4
- CC(=O)OCOC(C)=O + ClCl → CC(=O)OCOC(=O)CCl + Cl: chlorination of a saturated carbon; -94.8; -92.8
- CC(=O)OCOC(C)=O + ClCl → CC(=O)OC(Cl)OC(C)=O + Cl: chlorination of a saturated carbon; -116.6; -115.2
- CN=CC=CCF + Br → CN=CC(Br)CCF: addition of hydrogen bromide to the C=C bond; -63.8; -18.6
- CN=CC=CCF + Br → CN=CCC(Br)CF: addition of hydrogen bromide to the C=C bond; -61.2; -15.8
- Sc1ccc(Br)o1 + O[N+](=O)[O-] → O=[N+]([O-])c1cc(Br)oc1S + O: nitration of the aromatic ring with nitric acid; -113.6; -106.2
- Sc1ccc(Br)o1 + Cl → Sc1ccc(Cl)o1 + Br: exchange of bromine for chlorine; 3.1; 3.1
- C=Cc1ccnc(N)n1 + ClCl → C=Cc1nc(N)ncc1Cl + Cl: chlorination of the aromatic ring; -112.7; -111.0
- C=Cc1ccnc(N)n1 + O → CC(O)c1ccnc(N)n1: addition of water to the C=C bond; -47.7; -0.5
- C1NC2OCOC2N1 + ClCl → ClC1OC2NCNC2O1 + Cl: chlorination of a saturated carbon; -153.2; -151.0
- C1NC2OCOC2N1 + ClCl → ClC12NCNC1OCO2 + Cl: chlorination of a saturated carbon; -135.7; -132.8